Calculated torsional profiles of CCCC=C=O (isolated molecules, the rest relaxed at each angle, atoms numbered as in the SMILES, hydrogens last, ±0.4 kJ/mol):

C1-C2-C3-C4 angle (degrees): relative energy (kJ/mol)
-150: 6.3
-120: 14.7
-90: 5.4
-60: 0.3
-30: 10.0
0: 20.4
30: 10.0
60: 0.3
90: 5.4
120: 14.7
150: 6.3
180: 0.0